Computed bond dissociation enthalpies (isolated molecules, 298.15 K, ±2 kJ/mol):

CC(C)(C)CS(=O)(=O)O:

bond  radicals formed                                  bond dissociation enthalpy (kJ/mol)
O-H   CC(C)(C)CS([O])(=O)=O + [H] (hydrogen atom)      451.1
C-H   [CH2]C(C)(C)CS(=O)(=O)O + [H] (hydrogen atom)    427.3
C-H   CC(C)(C)[CH]S(=O)(=O)O + [H] (hydrogen atom)     417.3
C-C   C[C](C)C (tert-butyl radical) + [CH2]S(=O)(=O)O  372.5
O-S   CC(C)(C)C[S](=O)=O + [OH] (hydroxyl radical)     372.4
C-C   [CH3] (methyl radical) + C[C](C)CS(=O)(=O)O      352.4
C-S   [CH2]C(C)(C)C + O=[S](=O)O                       327.2

CC(C)CS(=O)(=O)O:

bond  radicals formed                               bond dissociation enthalpy (kJ/mol)
O-H   CC(C)CS([O])(=O)=O + [H] (hydrogen atom)      451.4
C-H   [CH2]C(C)CS(=O)(=O)O + [H] (hydrogen atom)    428.6
C-H   CC(C)[CH]S(=O)(=O)O + [H] (hydrogen atom)     419.3
C-H   C[C](C)CS(=O)(=O)O + [H] (hydrogen atom)      397.2
C-C   C[CH]C (isopropyl radical) + [CH2]S(=O)(=O)O  381.7
O-S   CC(C)C[S](=O)=O + [OH] (hydroxyl radical)     373.1
C-C   [CH3] (methyl radical) + C[CH]CS(=O)(=O)O     364.7
C-S   [CH2]C(C)C + O=[S](=O)O                       330.5